# Vibrations of CN(CP(C)C)c1ccccc1, C10H16NP (calculated, isolated molecules, harmonic)

Vibrational wavenumbers, cm⁻¹: 33, 52, 68, 121, 160, 186, 199, 226, 238, 277, 283, 302, 326, 391, 422, 461, 530, 562, 625, 678, 707, 720, 734, 760, 772, 811, 834, 835, 895, 897, 946, 964, 977, 986, 994, 1014, 1053, 1109, 1124, 1150, 1174, 1209, 1213, 1251, 1294, 1313, 1329, 1333, 1366, 1390, 1458, 1467, 1469, 1477, 1480, 1484, 1488, 1509, 1518, 1541, 1626, 1653, 2964, 2968, 3019, 3023, 3090, 3098, 3110, 3110, 3126, 3129, 3135, 3180, 3186, 3201, 3210, 3221
Zero-point energy: 629.4 kJ/mol
Entropy at 298.15 K (vibrations below 60 cm^-1 counted as 60): 475.0 J/(mol K)
Rotational constants (GHz): 1.733, 0.432, 0.376